**Tautomeric equilibria (calculated, gas phase, 298.15 K, from a machine-learned potential, ±0.016 eV)**

| tautomer A | tautomer B | ΔH (A to B) (eV) | ΔG (A to B) (eV) |
| --- | --- | --- | --- |
| O=NCCB(O)O | ON=CCB(O)O | -0.779 | -0.750 |
| CC(CC=[N+]([O-])O)OO | CC(CC[N+](=O)[O-])OO | -0.382 | -0.388 |